Conformers (calculated, gas phase, atoms numbered as in the SMILES, hydrogens last, ±0.004 eV)

**C[C@H](Br)CCB(O)O**

conformer: shape | energy above the lowest (eV)
- 1: C1-C2-C4-C5 -178°; C2-C4-C5-B6 61°; C4-C5-B6-O7 20°; C5-B6-O7-H17 178°; C5-B6-O8-H18 3° | 0.000
- 2: C1-C2-C4-C5 179°; C2-C4-C5-B6 -87°; C4-C5-B6-O7 -45°; C5-B6-O7-H17 -179°; C5-B6-O8-H18 -9° | 0.048
- 3: C1-C2-C4-C5 -178°; C2-C4-C5-B6 -84°; C4-C5-B6-O7 142°; C5-B6-O7-H17 177°; C5-B6-O8-H18 -180° | 0.160
- 4: C1-C2-C4-C5 -178°; C2-C4-C5-B6 -84°; C4-C5-B6-O7 -42°; C5-B6-O7-H17 9°; C5-B6-O8-H18 -8° | 0.180
- 5: C1-C2-C4-C5 50°; C2-C4-C5-B6 69°; C4-C5-B6-O7 -121°; C5-B6-O7-H17 -179°; C5-B6-O8-H18 -177° | 0.198

**NCC(=O)CC(=O)F**

- 1: H9-N1-C2-C3 82°; N1-C2-C3-O4 -166°; C2-C3-C5-C6 -74°; C3-C5-C6-O7 -3° | 0.000
- 2: H9-N1-C2-C3 152°; N1-C2-C3-O4 152°; C2-C3-C5-C6 -50°; C3-C5-C6-O7 -19° | 0.015
- 3: H9-N1-C2-C3 -67°; N1-C2-C3-O4 -6°; C2-C3-C5-C6 -76°; C3-C5-C6-O7 6° | 0.022
- 4: H9-N1-C2-C3 59°; N1-C2-C3-O4 4°; C2-C3-C5-C6 -171°; C3-C5-C6-O7 -106° | 0.037

**CC(C)(CNN)[C@H](/C=N/O)[Si](C)(C)c1ncon1**

- 1: C1-C2-C4-N5 -180°; C2-C4-N5-N6 -93°; C4-N5-N6-H28 156°; C1-C2-C7-C8 -159°; C2-C7-C8-N9 122° | 0.000
- 2: C1-C2-C4-N5 179°; C2-C4-N5-N6 -175°; C4-N5-N6-H28 -82°; C1-C2-C7-C8 53°; C2-C7-C8-N9 111° | 0.010
- 3: C1-C2-C4-N5 -63°; C2-C4-N5-N6 -179°; C4-N5-N6-H28 -31°; C1-C2-C7-C8 -56°; C2-C7-C8-N9 -96° | 0.014
- 4: C1-C2-C4-N5 60°; C2-C4-N5-N6 179°; C4-N5-N6-H28 -88°; C1-C2-C7-C8 -34°; C2-C7-C8-N9 -109° | 0.027
- 5: C1-C2-C4-N5 -67°; C2-C4-N5-N6 -179°; C4-N5-N6-H28 158°; C1-C2-C7-C8 54°; C2-C7-C8-N9 -78° | 0.107